# Electron affinities of radicals (calculated, isolated molecules, 298.15 K, from a machine-learned potential, ±2 kJ/mol)

radical	anion	electron affinity (kJ/mol)
CON1CC(N(C)C)[CH]C1=O	CON1CC(N(C)C)[CH-]C1=O	200
COc1ccc(C(O)[CH]C=O)cc1	COc1ccc(C(O)[CH-]C=O)cc1	232
COc1ccc(C([O])CC=O)cc1	COc1ccc(C([O-])CC=O)cc1	255
CC(C)C1=Nc2ccc(Br)cc2[N]1	CC(C)c1nc2ccc(Br)cc2[n-]1	326